Conformers (computed, isolated molecules, atoms numbered as in the SMILES, hydrogens last, ±0.1 kcal/mol):

**CC(C)(C[C@H]1CCNN[C@H]2NCCC[C@H]12)[C@@H]1CCO1**

{"conformer": "1", "shape": "C1-C2-C4-C5 -171°; C2-C4-C5-C6 98°; C1-C2-C16-C17 53°; N9 on C10 equatorial; C5 on C15 equatorial", "relative_energy_kcal_per_mol": 0.00}
{"conformer": "2", "shape": "C1-C2-C4-C5 -54°; C2-C4-C5-C6 99°; C1-C2-C16-C17 52°; N9 on C10 equatorial; C5 on C15 equatorial", "relative_energy_kcal_per_mol": 0.63}
{"conformer": "3", "shape": "C1-C2-C4-C5 -176°; C2-C4-C5-C6 97°; C1-C2-C16-C17 -63°; N9 on C10 equatorial; C5 on C15 equatorial", "relative_energy_kcal_per_mol": 2.61}
{"conformer": "4", "shape": "C1-C2-C4-C5 45°; C2-C4-C5-C6 -67°; C1-C2-C16-C17 50°; N9 on C10 equatorial; C5 on C15 equatorial", "relative_energy_kcal_per_mol": 4.07}
{"conformer": "5", "shape": "C1-C2-C4-C5 34°; C2-C4-C5-C6 68°; C1-C2-C16-C17 -72°; N9 on C10 equatorial; C5 on C15 equatorial", "relative_energy_kcal_per_mol": 6.07}

**C=Cc1nc(F)cs1**

{"conformer": "1", "shape": "C1-C2-C3-N4 -1°", "relative_energy_kcal_per_mol": 0.00}
{"conformer": "2", "shape": "C1-C2-C3-N4 179°", "relative_energy_kcal_per_mol": 0.04}

**CO[C@H]1CN[C@H]2C[C@@](C(C)=O)([C@H](Nc3ncno3)SC)C[C@H]2C1**

{"conformer": "1", "shape": "C1-O2-C3-C4 75°; C7-C8-C9-C10 169°; C7-C8-C12-N13 59°; C8-C12-N13-C14 110°; C12-N13-C14-N15 -2°; O2 on C3 axial; C7 on C6 equatorial; C21 on C22 axial", "relative_energy_kcal_per_mol": 0.00}
{"conformer": "2", "shape": "C1-O2-C3-C4 171°; C7-C8-C9-C10 168°; C7-C8-C12-N13 59°; C8-C12-N13-C14 111°; C12-N13-C14-N15 -8°; O2 on C3 axial; C7 on C6 equatorial; C21 on C22 axial", "relative_energy_kcal_per_mol": 0.55}
{"conformer": "3", "shape": "C1-O2-C3-C4 162°; C7-C8-C9-C10 174°; C7-C8-C12-N13 66°; C8-C12-N13-C14 120°; C12-N13-C14-N15 8°; hydrogen bond N13-H···N5 1.84 Å", "relative_energy_kcal_per_mol": 1.63}
{"conformer": "4", "shape": "C1-O2-C3-C4 73°; C7-C8-C9-C10 -1°; C7-C8-C12-N13 58°; C8-C12-N13-C14 111°; C12-N13-C14-N15 170°; O2 on C3 axial; C7 on C6 equatorial; C21 on C22 axial", "relative_energy_kcal_per_mol": 3.30}

**C[C@H](CCN(C)C)N=[N+]=[N-]**

{"conformer": "1", "shape": "C1-C2-C3-C4 -177°; C2-C3-C4-N5 -52°; C3-C4-N5-C6 168°; C1-C2-N8-N9 -146°", "relative_energy_kcal_per_mol": 0.00}
{"conformer": "2", "shape": "C1-C2-C3-C4 59°; C2-C3-C4-N5 50°; C3-C4-N5-C6 -172°; C1-C2-N8-N9 61°", "relative_energy_kcal_per_mol": 1.10}
{"conformer": "3", "shape": "C1-C2-C3-C4 158°; C2-C3-C4-N5 55°; C3-C4-N5-C6 -168°; C1-C2-N8-N9 -133°", "relative_energy_kcal_per_mol": 1.55}
{"conformer": "4", "shape": "C1-C2-C3-C4 -45°; C2-C3-C4-N5 -54°; C3-C4-N5-C6 -69°; C1-C2-N8-N9 27°", "relative_energy_kcal_per_mol": 1.74}
{"conformer": "5", "shape": "C1-C2-C3-C4 176°; C2-C3-C4-N5 175°; C3-C4-N5-C6 69°; C1-C2-N8-N9 61°", "relative_energy_kcal_per_mol": 1.90}

**O=S(=O)(c1ccccc1)[C@]12CCCCCC[C@H]1CNCC2**

{"conformer": "1", "shape": "O1-S2-C4-C5 -20°; O1-S2-C10-C11 59°; S2 on C10 axial; C11 on C10 equatorial; C16 on C17 axial", "relative_energy_kcal_per_mol": 0.00}
{"conformer": "2", "shape": "O1-S2-C4-C5 -147°; O1-S2-C10-C11 74°; S2 on C10 equatorial; C11 on C10 axial; C16 on C17 equatorial", "relative_energy_kcal_per_mol": 0.52}
{"conformer": "3", "shape": "O1-S2-C4-C5 -149°; O1-S2-C10-C11 67°; S2 on C10 equatorial; C11 on C10 axial; C16 on C17 equatorial", "relative_energy_kcal_per_mol": 0.59}
{"conformer": "4", "shape": "O1-S2-C4-C5 156°; O1-S2-C10-C11 67°", "relative_energy_kcal_per_mol": 2.71}
{"conformer": "5", "shape": "O1-S2-C4-C5 155°; O1-S2-C10-C11 57°", "relative_energy_kcal_per_mol": 3.09}

**OCOCOCBr**

{"conformer": "1", "shape": "H8-O1-C2-O3 -66°; O1-C2-O3-C4 -72°; C2-O3-C4-O5 -126°; O3-C4-O5-C6 55°; C4-O5-C6-Br7 68°", "relative_energy_kcal_per_mol": 0.00}
{"conformer": "2", "shape": "H8-O1-C2-O3 94°; O1-C2-O3-C4 -60°; C2-O3-C4-O5 -62°; O3-C4-O5-C6 -64°; C4-O5-C6-Br7 -75°", "relative_energy_kcal_per_mol": 0.24}
{"conformer": "3", "shape": "H8-O1-C2-O3 -69°; O1-C2-O3-C4 -98°; C2-O3-C4-O5 101°; O3-C4-O5-C6 -70°; C4-O5-C6-Br7 -67°", "relative_energy_kcal_per_mol": 0.71}
{"conformer": "4", "shape": "H8-O1-C2-O3 62°; O1-C2-O3-C4 -88°; C2-O3-C4-O5 67°; O3-C4-O5-C6 180°; C4-O5-C6-Br7 75°; hydrogen bond O1-H···O5 2.22 Å", "relative_energy_kcal_per_mol": 0.95}
{"conformer": "5", "shape": "H8-O1-C2-O3 65°; O1-C2-O3-C4 67°; C2-O3-C4-O5 -179°; O3-C4-O5-C6 60°; C4-O5-C6-Br7 68°", "relative_energy_kcal_per_mol": 1.08}